## Computed conformers (gas phase, atoms numbered as in the SMILES, hydrogens last, ±0.1 kcal/mol)

### FC(F)(F)O[C@@H]1CC[C@@H](OCc2cccc3onnc23)NCO1

conformer,shape,ΔE (kcal/mol)
1,F1-C2-O5-C6 163°; C2-O5-C6-C7 -172°; C8-C9-O10-C11 -162°; C9-O10-C11-C12 77°; O10-C11-C12-C13 27°,0.00
2,F1-C2-O5-C6 176°; C2-O5-C6-C7 -154°; C8-C9-O10-C11 -168°; C9-O10-C11-C12 67°; O10-C11-C12-C13 62°,0.36
3,F1-C2-O5-C6 56°; C2-O5-C6-C7 -157°; C8-C9-O10-C11 -167°; C9-O10-C11-C12 67°; O10-C11-C12-C13 49°,0.42
4,F1-C2-O5-C6 52°; C2-O5-C6-C7 -162°; C8-C9-O10-C11 -167°; C9-O10-C11-C12 163°; O10-C11-C12-C13 114°,0.62
5,F1-C2-O5-C6 -62°; C2-O5-C6-C7 -153°; C8-C9-O10-C11 -168°; C9-O10-C11-C12 178°; O10-C11-C12-C13 -10°,0.92

### FC(F)(F)O[C@@H]1CC[C@H](OCc2cccc3onnc23)NCO1

conformer,shape,ΔE (kcal/mol)
1,F1-C2-O5-C6 63°; C2-O5-C6-C7 -147°; C8-C9-O10-C11 172°; C9-O10-C11-C12 174°; O10-C11-C12-C13 -8°,0.00
2,F1-C2-O5-C6 61°; C2-O5-C6-C7 -147°; C8-C9-O10-C11 -178°; C9-O10-C11-C12 92°; O10-C11-C12-C13 38°,0.78
3,F1-C2-O5-C6 82°; C2-O5-C6-C7 -63°; C8-C9-O10-C11 -74°; C9-O10-C11-C12 87°; O10-C11-C12-C13 56°,2.60
4,F1-C2-O5-C6 -180°; C2-O5-C6-C7 -148°; C8-C9-O10-C11 95°; C9-O10-C11-C12 77°; O10-C11-C12-C13 14°,2.73

### FC(F)(F)O[C@@H]1CC[C@@H]1SCCOc1cccc2ocnc12

conformer,shape,ΔE (kcal/mol)
1,F1-C2-O5-C6 -66°; C2-O5-C6-C7 -101°; C8-C9-S10-C11 -165°; C9-S10-C11-C12 -79°; S10-C11-C12-O13 63°,0.00
2,F1-C2-O5-C6 -51°; C2-O5-C6-C7 -165°; C8-C9-S10-C11 104°; C9-S10-C11-C12 -78°; S10-C11-C12-O13 64°,1.99
3,F1-C2-O5-C6 -56°; C2-O5-C6-C7 -145°; C8-C9-S10-C11 -173°; C9-S10-C11-C12 120°; S10-C11-C12-O13 63°,2.43
4,F1-C2-O5-C6 58°; C2-O5-C6-C7 -82°; C8-C9-S10-C11 -179°; C9-S10-C11-C12 176°; S10-C11-C12-O13 174°,3.13
5,F1-C2-O5-C6 -63°; C2-O5-C6-C7 -83°; C8-C9-S10-C11 -178°; C9-S10-C11-C12 -81°; S10-C11-C12-O13 177°,3.27